## Conformers (calculated, isolated molecules, atoms numbered as in the SMILES, hydrogens last, ±0.004 eV)

### CC(=O)/C=N\OC(=O)CB(O)O

conformer	shape	energy above the lowest (eV)
1	C1-C2-C4-N5 -163°; C4-N5-O6-C7 -169°; N5-O6-C7-O8 3°; O6-C7-C9-B10 -60°; C7-C9-B10-O11 45°; hydrogen bond O11-H···O3 1.97 Å	0.000
2	C1-C2-C4-N5 -162°; C4-N5-O6-C7 -167°; N5-O6-C7-O8 3°; O6-C7-C9-B10 -65°; C7-C9-B10-O11 47°; hydrogen bond O11-H···O3 1.99 Å	0.125

### CC(=O)/C=N/OC(=O)CC#N

conformer	shape	energy above the lowest (eV)
1	C1-C2-C4-N5 3°; C4-N5-O6-C7 173°; N5-O6-C7-O8 177°; O6-C7-C9-C10 -61°	0.000
2	C1-C2-C4-N5 0°; C4-N5-O6-C7 178°; N5-O6-C7-O8 -1°; O6-C7-C9-C10 29°	0.007
3	C1-C2-C4-N5 -1°; C4-N5-O6-C7 -180°; N5-O6-C7-O8 -1°; O6-C7-C9-C10 -45°	0.008
4	C1-C2-C4-N5 0°; C4-N5-O6-C7 -180°; N5-O6-C7-O8 0°; O6-C7-C9-C10 180°	0.016
5	C1-C2-C4-N5 0°; C4-N5-O6-C7 -180°; N5-O6-C7-O8 180°; O6-C7-C9-C10 180°	0.046

### CC(=O)/C=N/OC(=O)C[C@H]1CO1

conformer	shape	energy above the lowest (eV)
1	C1-C2-C4-N5 0°; C4-N5-O6-C7 -180°; N5-O6-C7-O8 -1°; O6-C7-C9-C10 178°; C7-C9-C10-C11 94°	0.000
2	C1-C2-C4-N5 3°; C4-N5-O6-C7 -177°; N5-O6-C7-O8 4°; O6-C7-C9-C10 -170°; C7-C9-C10-C11 98°	0.001
3	C1-C2-C4-N5 2°; C4-N5-O6-C7 177°; N5-O6-C7-O8 -3°; O6-C7-C9-C10 160°; C7-C9-C10-C11 -152°	0.005
4	C1-C2-C4-N5 1°; C4-N5-O6-C7 -179°; N5-O6-C7-O8 -1°; O6-C7-C9-C10 -103°; C7-C9-C10-C11 93°	0.023
5	C1-C2-C4-N5 0°; C4-N5-O6-C7 -180°; N5-O6-C7-O8 179°; O6-C7-C9-C10 -180°; C7-C9-C10-C11 94°	0.024